## Tautomeric equilibria, computed (isolated molecules, 298.15 K, ±0.4 kcal/mol)

tautomer A   tautomer B   ΔH (A to B) (kcal/mol)  ΔG (A to B) (kcal/mol)
O=NCn1cnnc1  ON=Cn1cnnc1  -16.9                   -16.4